Computed enthalpies of isomers of C9H14O2S (isolated molecules, 298.15 K, machine-learned potential, ±0.9 kJ/mol):

isomer: relative enthalpy (kJ/mol)
- CC(=O)[C@@H]1CCC=C[C@@H]1[S@](C)=O: 12.7
- CC(=O)[C@@H]1CCC=C[C@@H]1[S@@](C)=O: 8.0
- CC(=O)[C@@H]1CCC=C[C@H]1[S@@](C)=O: 0.7
- CC(=O)[C@@H]1CCC=C[C@H]1[S@](C)=O: 0.0